Relaxed molecules: computed positions (Å); atoms in no particular order

28
C9H16O2S
H -1.352 -0.283 2.357
C -1.569 -0.260 1.286
S -2.213 2.035 -0.127
H 3.960 0.977 -0.096
H -1.504 -3.747 -1.254
H 2.549 1.219 -1.960
H 0.355 2.190 -1.496
H -0.080 3.393 0.632
H -2.016 -1.295 -1.216
O 3.316 1.687 -0.086
H -2.635 -0.416 1.137
H 1.797 0.367 -0.600
C 1.181 2.412 -0.821
H -2.271 -2.889 0.964
C -0.777 -1.349 0.578
C -1.205 1.095 0.751
C 0.656 2.594 0.587
H 1.624 3.358 -1.138
H -0.305 -1.081 -1.628
H -0.673 -3.396 1.553
H 0.287 -1.230 0.789
H 0.177 -3.405 -0.807
H 1.470 2.782 1.280
C -0.856 -3.079 -0.691
C -1.196 -2.820 0.793
C -0.995 -1.560 -0.936
C 2.224 1.321 -0.921
O 0.054 1.378 1.072

Bonds of each atom but hydrogen, with their lengths:
C2: H1 1.093, H11 1.088, C15 1.521, C16 1.502
S3: C16 1.634
O10: H4 0.959, C27 1.423
C13: H7 1.090, C17 1.514, H18 1.092, C27 1.513
C15: C2 1.521, H21 1.091, C25 1.545, C26 1.544
C16: C2 1.502, S3 1.634, O28 1.330
C17: H8 1.087, C13 1.514, H23 1.085, O28 1.441
C24: H5 1.088, H22 1.089, C25 1.544, C26 1.545
C25: H14 1.091, C15 1.545, H20 1.088, C24 1.544
C26: H9 1.091, C15 1.544, H19 1.088, C24 1.545
C27: H6 1.093, O10 1.423, H12 1.093, C13 1.513
O28: C16 1.330, C17 1.441

Double bond: S3=C16

SMILES: OCCCOC(=S)CC1CCC1

Atoms in the order of the SMILES: O10, C27, C13, C17, O28, C16, S3, C2, C15, C25, C24, C26

21
C7H7F3O4
H 0.079 1.023 -1.195
C -1.533 -1.275 -1.260
H 1.076 -0.508 -2.786
F -0.621 0.428 2.445
O -2.676 -1.605 -1.306
O 2.134 -0.764 0.589
F -2.296 -0.891 2.220
H -0.503 -1.333 0.609
O -1.687 0.375 0.494
C 0.388 0.063 -0.779
H 1.280 -1.760 -1.531
H 2.245 2.178 -0.323
F -2.608 1.241 2.237
C -0.819 -0.571 -0.107
C -1.806 0.281 1.830
C 1.568 0.221 0.171
H 2.754 1.598 1.286
C 0.648 -0.951 -1.892
O -0.641 -1.483 -2.252
H 1.073 2.121 0.984
C 1.945 1.617 0.564

Bonds of each atom but hydrogen, with their lengths:
C2: O5 1.191, C14 1.528, O19 1.350
F4: C15 1.343
O5: C2 1.191
O6: C16 1.210
F7: C15 1.329
O9: C14 1.418, C15 1.345
C10: H1 1.091, C14 1.520, C16 1.523, C18 1.528
F13: C15 1.315
C14: C2 1.528, H8 1.092, O9 1.418, C10 1.520
C15: F4 1.343, F7 1.329, O9 1.345, F13 1.315
C16: O6 1.210, C10 1.523, C21 1.498
C18: H3 1.086, C10 1.528, H11 1.088, O19 1.440
O19: C2 1.350, C18 1.440
C21: H12 1.092, C16 1.498, H17 1.084, H20 1.091

Double bonds: C2=O5, O6=C16

SMILES: CC(=O)[C@H]1COC(=O)[C@@H]1OC(F)(F)F

Atoms in the order of the SMILES: C21, C16, O6, C10, C18, O19, C2, O5, C14, O9, C15, F13, F7, F4

23
C7H13NO2
O 0.671 1.704 -0.576
H 2.213 2.954 -0.942
H 1.499 -0.410 0.710
H 0.020 0.340 -1.991
H 1.920 1.760 -2.228
H -0.388 0.960 1.630
H -3.450 -0.557 -1.916
C -0.374 1.017 -1.222
O -2.608 -0.102 -1.846
H 0.834 3.155 -2.046
H 0.139 -1.804 3.105
C -0.611 -0.002 1.168
C 1.446 2.430 -1.503
H -0.544 -2.716 0.868
C 0.629 -0.866 1.158
C -1.147 0.219 -0.213
H 1.891 -1.946 2.636
H 1.210 -2.876 0.399
H -1.047 1.716 -1.729
H -1.394 -0.492 1.747
C 0.466 -2.346 0.973
N -2.256 -0.347 -0.499
C 0.874 -1.792 2.313

Bonds of each atom but hydrogen, with their lengths:
O1: C8 1.408, C13 1.410
C8: O1 1.408, H4 1.098, C16 1.501, H19 1.095
O9: H7 0.960, N22 1.414
C12: H6 1.090, C15 1.511, C16 1.498, H20 1.090
C13: O1 1.410, H2 1.085, H5 1.095, H10 1.093
C15: H3 1.080, C12 1.511, C21 1.500, C23 1.501
C16: C8 1.501, C12 1.498, N22 1.278
C21: H14 1.081, C15 1.500, H18 1.079, C23 1.506
N22: O9 1.414, C16 1.278
C23: H11 1.081, C15 1.501, H17 1.078, C21 1.506

Double bond: C16=N22

C16=N22 Z: C8 and O9 on the same side

SMILES: COC/C(CC1CC1)=N\O

Atoms in the order of the SMILES: C13, O1, C8, C16, C12, C15, C21, C23, N22, O9